## Calculated tautomers (gas phase, 298.15 K, machine-learned potential, ±0.04 eV)

{"tautomer_a": "C=C(Cc1sc(CO)cc1C(O)N=O)[N+](=O)[O-]", "tautomer_b": "C=C(Cc1sc(CO)cc1C(O)=NO)[N+](=O)[O-]", "delta_h_a_to_b_ev": -1.129, "delta_g_a_to_b_ev": -1.105, "b_at_equilibrium": ">99"}
{"tautomer_a": "C=C(Cc1sc(CO)cc1C(=O)NO)[N+](=O)[O-]", "tautomer_b": "C=C(Cc1sc(CO)cc1C(O)=NO)[N+](=O)[O-]", "delta_h_a_to_b_ev": 0.051, "delta_g_a_to_b_ev": 0.045, "b_at_equilibrium": 15}
{"tautomer_a": "COC(=O)c1c2ccc[nH]c-2nc1N(C)C=[N+]([O-])O", "tautomer_b": "COC(=O)c1c(N(C)C[N+](=O)[O-])[nH]c2ncccc12", "delta_h_a_to_b_ev": -0.860, "delta_g_a_to_b_ev": -0.832, "b_at_equilibrium": ">99"}
{"tautomer_a": "COC(O)=C1C(N(C)C=[N+]([O-])O)=Nc2ncccc21", "tautomer_b": "COC(=O)c1c(N(C)C[N+](=O)[O-])[nH]c2ncccc12", "delta_h_a_to_b_ev": -1.622, "delta_g_a_to_b_ev": -1.600, "b_at_equilibrium": ">99"}
{"tautomer_a": "COC(=O)C1C(N(C)C[N+](=O)[O-])=Nc2ncccc21", "tautomer_b": "COC(=O)c1c(N(C)C[N+](=O)[O-])[nH]c2ncccc12", "delta_h_a_to_b_ev": -0.397, "delta_g_a_to_b_ev": -0.368, "b_at_equilibrium": ">99"}
{"tautomer_a": "COC(=O)c1c2ccc[nH]c-2nc1N(C)C[N+](=O)[O-]", "tautomer_b": "COC(=O)c1c(N(C)C[N+](=O)[O-])[nH]c2ncccc12", "delta_h_a_to_b_ev": -0.243, "delta_g_a_to_b_ev": -0.249, "b_at_equilibrium": ">99"}